Computed forces (±0.009 eV/Å), one bond to hydrogen stretched or pressed. Atoms in the order of the SMILES, hydrogens last

molecule	bond	relaxed length (Å)	length (Å)	force on H, away from its neighbour (eV/Å)	energy above the relaxed shape (eV)
N#CC[C@@H]1C=CCC[C@@H]1C(=O)O	C9–H22	1.09	1.31	-3.88	0.52
C=C[C@H]1C=C[C@@H](c2cccs2)C=C1	C8–H21	1.08	0.96	6.75	0.39
C=CCN(CN)C(=O)O	C5–H15	1.09	1.00	3.77	0.15